Computed isomers (isolated molecules, 298.15 K)

C6H7N3O2 (±0.009 eV)

| isomer | enthalpy above the lowest of these (eV) |
| --- | --- |
| CO/C(=N\O)c1ccnnc1 | 0.060 |
| CO/C(=N/O)c1ccnnc1 | 0.000 |

C12H25N3 (±0.011 eV)

| isomer | enthalpy above the lowest of these (eV) |
| --- | --- |
| CN(C)[C@H]1C[C@@H]2CCCN[C@@]2(N(C)C)C1 | 0.309 |
| CN(C)[C@H]1C[C@H]2CCCN[C@]2(N(C)C)C1 | 0.284 |
| CN(C)[C@H]1C[C@@H]2CCCN[C@]2(N(C)C)C1 | 0.150 |
| CN(C)[C@H]1C[C@H]2CCCN[C@@]2(N(C)C)C1 | 0.000 |

C17H25N3OS (±0.014 eV)

| isomer | enthalpy above the lowest of these (eV) |
| --- | --- |
| C[C@]1(/C=N\O)CSC[C@H]2CNC[C@@H](NCc3ccccc3)[C@H]21 | 0.356 |
| C[C@]1(/C=N\O)CSC[C@H]2CNC[C@@H](NCc3ccccc3)[C@@H]21 | 0.272 |
| C[C@]1(/C=N/O)CSC[C@@H]2CNC[C@@H](NCc3ccccc3)[C@@H]21 | 0.097 |
| C[C@]1(/C=N/O)CSC[C@H]2CNC[C@H](NCc3ccccc3)[C@H]21 | 0.000 |

C8H13NO3 (±0.02 eV)

| isomer | enthalpy above the lowest of these (eV) |
| --- | --- |
| CC(C)C/C=C/C(=O)C[N+](=O)[O-] | 2.944 |
| CN(C)C/C=C/C(=O)CC(=O)O | 0.342 |
| CN(C)CC(=O)/C=C\CC(=O)O | 0.339 |
| CC(=O)OCC(=O)/C=C/CCN | 0.201 |
| CC(=O)NC/C=C/C(=O)CCO | 0.000 |

CH5NO3S (±0.013 eV)

| isomer | enthalpy above the lowest of these (eV) |
| --- | --- |
| NS(=O)(=O)CO | 0.254 |
| NCS(=O)(=O)O | 0.000 |

C6H13NOS2 (±0.02 eV)

| isomer | enthalpy above the lowest of these (eV) |
| --- | --- |
| CSCN(C)/C=C/[S@](C)=O | 2.496 |
| CO/C(CSC)=N/CSC | 1.671 |
| CSCC(=O)SCN(C)C | 1.272 |
| CSCC(=O)N(C)CSC | 0.860 |
| CC(=O)CCSSCCN | 0.766 |
| CC(C)CSSCC(N)=O | 0.000 |

C13H20BN5O3 (±0.04 eV)

| isomer | enthalpy above the lowest of these (eV) |
| --- | --- |
| C=C[C@H]1[C@H](C(N)=O)N(B(O)O)[C@@]1(/C=C/n1nccc1C)NC | 0.776 |
| Cc1nc(C#N)c(NCO[C@H]2CC[C@@H]3NCC[C@@]32B(O)O)[nH]1 | 0.000 |

C8H13NO (±0.009 eV)

| isomer | enthalpy above the lowest of these (eV) |
| --- | --- |
| C=C[C@H]1CCC[C@H](C=O)N1 | 0.048 |
| C=C[C@H]1CCC[C@@H](C=O)N1 | 0.000 |